**Calculated bond dissociation enthalpy by substituent (isolated molecules, 298.15 K, machine-learned potential, ±0.6 kcal/mol)**

substituent: molecule | product | bond dissociation enthalpy (kcal/mol)
cyclopropyl: CC(=O)CNC(=O)c1cccc(C2CC2)c1 | [CH2]C(C)=O + [NH]C(=O)c1cccc(C2CC2)c1 | 89.4
dimethylamino: CC(=O)CNC(=O)c1cccc(N(C)C)c1 | [CH2]C(C)=O + CN(C)c1cccc(C([NH])=O)c1 | 90.3
ethyl: CCc1cccc(C(=O)NCC(C)=O)c1 | CCc1cccc(C([NH])=O)c1 + [CH2]C(C)=O | 90.4
tert-butyl: CC(=O)CNC(=O)c1cccc(C(C)(C)C)c1 | [CH2]C(C)=O + CC(C)(C)c1cccc(C([NH])=O)c1 | 90.4
isopropyl: CC(=O)CNC(=O)c1cccc(C(C)C)c1 | [CH2]C(C)=O + CC(C)c1cccc(C([NH])=O)c1 | 90.4
vinyl: C=Cc1cccc(C(=O)NCC(C)=O)c1 | C=Cc1cccc(C([NH])=O)c1 + [CH2]C(C)=O | 90.5
amino: CC(=O)CNC(=O)c1cccc(N)c1 | [CH2]C(C)=O + [NH]C(=O)c1cccc(N)c1 | 90.5
methoxy: COc1cccc(C(=O)NCC(C)=O)c1 | COc1cccc(C([NH])=O)c1 + [CH2]C(C)=O | 90.5
methylthio: CSc1cccc(C(=O)NCC(C)=O)c1 | CSc1cccc(C([NH])=O)c1 + [CH2]C(C)=O | 90.5
hydroxymethyl: CC(=O)CNC(=O)c1cccc(CO)c1 | [CH2]C(C)=O + [NH]C(=O)c1cccc(CO)c1 | 90.6
acetoxy: CC(=O)CNC(=O)c1cccc(OC(C)=O)c1 | [CH2]C(C)=O + CC(=O)Oc1cccc(C([NH])=O)c1 | 90.7
ethynyl: C#Cc1cccc(C(=O)NCC(C)=O)c1 | C#Cc1cccc(C([NH])=O)c1 + [CH2]C(C)=O | 90.7
chloro: CC(=O)CNC(=O)c1cccc(Cl)c1 | [CH2]C(C)=O + [NH]C(=O)c1cccc(Cl)c1 | 90.8
acetyl: CC(=O)CNC(=O)c1cccc(C(C)=O)c1 | [CH2]C(C)=O + CC(=O)c1cccc(C([NH])=O)c1 | 90.8
bromo: CC(=O)CNC(=O)c1cccc(Br)c1 | [CH2]C(C)=O + [NH]C(=O)c1cccc(Br)c1 | 90.8
methoxycarbonyl: COC(=O)c1cccc(C(=O)NCC(C)=O)c1 | COC(=O)c1cccc(C([NH])=O)c1 + [CH2]C(C)=O | 90.8
carboxy: CC(=O)CNC(=O)c1cccc(C(=O)O)c1 | [CH2]C(C)=O + [NH]C(=O)c1cccc(C(=O)O)c1 | 90.9
trifluoromethyl: CC(=O)CNC(=O)c1cccc(C(F)(F)F)c1 | [CH2]C(C)=O + [NH]C(=O)c1cccc(C(F)(F)F)c1 | 90.9
carbamoyl: CC(=O)CNC(=O)c1cccc(C(N)=O)c1 | [CH2]C(C)=O + [NH]C(=O)c1cccc(C(N)=O)c1 | 91.0
methylsulfonyl: CC(=O)CNC(=O)c1cccc(S(C)(=O)=O)c1 | [CH2]C(C)=O + CS(=O)(=O)c1cccc(C([NH])=O)c1 | 91.1

mercapto: COC(=O)c1ccccc1S | COC(=O)c1[c]cccc1S + [H] | 112.7
tert-butyl: COC(=O)c1ccccc1C(C)(C)C | COC(=O)c1[c]cccc1C(C)(C)C + [H] | 112.8
isopropyl: COC(=O)c1ccccc1C(C)C | COC(=O)c1[c]cccc1C(C)C + [H] | 112.9
amino: COC(=O)c1ccccc1N | COC(=O)c1[c]cccc1N + [H] | 113.0
acetamido: COC(=O)c1ccccc1NC(C)=O | COC(=O)c1[c]cccc1NC(C)=O + [H] | 113.1
vinyl: C=Cc1ccccc1C(=O)OC | C=Cc1ccc[c]c1C(=O)OC + [H] | 113.1
benzyl: COC(=O)c1ccccc1Cc1ccccc1 | COC(=O)c1[c]cccc1Cc1ccccc1 + [H] | 113.2
hydroxymethyl: COC(=O)c1ccccc1CO | COC(=O)c1[c]cccc1CO + [H] | 113.2
bromo: COC(=O)c1ccccc1Br | COC(=O)c1[c]cccc1Br + [H] | 113.2
hydroxy: COC(=O)c1ccccc1O | COC(=O)c1[c]cccc1O + [H] | 113.4
chloro: COC(=O)c1ccccc1Cl | COC(=O)c1[c]cccc1Cl + [H] | 113.4
acetyl: COC(=O)c1ccccc1C(C)=O | COC(=O)c1[c]cccc1C(C)=O + [H] | 113.6
ethynyl: C#Cc1ccccc1C(=O)OC | C#Cc1ccc[c]c1C(=O)OC + [H] | 113.6
formyl: COC(=O)c1ccccc1C=O | COC(=O)c1[c]cccc1C=O + [H] | 113.6
carboxy: COC(=O)c1ccccc1C(=O)O | COC(=O)c1[c]cccc1C(=O)O + [H] | 114.3
methylthio: COC(=O)c1ccccc1SC | COC(=O)c1[c]cccc1SC + [H] | 114.3
fluoro: COC(=O)c1ccccc1F | COC(=O)c1[c]cccc1F + [H] | 114.4
trifluoromethyl: COC(=O)c1ccccc1C(F)(F)F | COC(=O)c1[c]cccc1C(F)(F)F + [H] | 114.6
cyano: COC(=O)c1ccccc1C#N | COC(=O)c1[c]cccc1C#N + [H] | 114.8
nitro: COC(=O)c1ccccc1[N+](=O)[O-] | COC(=O)c1[c]cccc1[N+](=O)[O-] + [H] | 114.9

aminomethyl: CSc1cccc(NC(=O)CCN)c1 | CSc1c[c]cc(NC(=O)CCN)c1 + [H] | 112.5
acetamido: CSc1cccc(NC(=O)CNC(C)=O)c1 | CSc1c[c]cc(NC(=O)CNC(C)=O)c1 + [H] | 112.6
amino: CSc1cccc(NC(=O)CN)c1 | CSc1c[c]cc(NC(=O)CN)c1 + [H] | 112.6
dimethylamino: CSc1cccc(NC(=O)CN(C)C)c1 | CSc1c[c]cc(NC(=O)CN(C)C)c1 + [H] | 112.7
carbamoyl: CSc1cccc(NC(=O)CC(N)=O)c1 | CSc1c[c]cc(NC(=O)CC(N)=O)c1 + [H] | 112.7
phenyl: CSc1cccc(NC(=O)Cc2ccccc2)c1 | CSc1c[c]cc(NC(=O)Cc2ccccc2)c1 + [H] | 112.7
tert-butyl: CSc1cccc(NC(=O)CC(C)(C)C)c1 | CSc1c[c]cc(NC(=O)CC(C)(C)C)c1 + [H] | 112.7
vinyl: C=CCC(=O)Nc1cccc(SC)c1 | C=CCC(=O)Nc1c[c]cc(SC)c1 + [H] | 112.7
methoxy: COCC(=O)Nc1cccc(SC)c1 | COCC(=O)Nc1c[c]cc(SC)c1 + [H] | 112.7
hydroxy: CSc1cccc(NC(=O)CO)c1 | CSc1c[c]cc(NC(=O)CO)c1 + [H] | 112.7
H: CSc1cccc(NC(C)=O)c1 | CSc1c[c]cc(NC(C)=O)c1 + [H] | 112.7
ethyl: CCCC(=O)Nc1cccc(SC)c1 | CCCC(=O)Nc1c[c]cc(SC)c1 + [H] | 112.8
methylthio: CSCC(=O)Nc1cccc(SC)c1 | CSCC(=O)Nc1c[c]cc(SC)c1 + [H] | 112.8
carboxy: CSc1cccc(NC(=O)CC(=O)O)c1 | CSc1c[c]cc(NC(=O)CC(=O)O)c1 + [H] | 112.8
mercapto: CSc1cccc(NC(=O)CS)c1 | CSc1c[c]cc(NC(=O)CS)c1 + [H] | 112.8
ethynyl: C#CCC(=O)Nc1cccc(SC)c1 | C#CCC(=O)Nc1c[c]cc(SC)c1 + [H] | 112.8
hydroxymethyl: CSc1cccc(NC(=O)CCO)c1 | CSc1c[c]cc(NC(=O)CCO)c1 + [H] | 112.8
chloro: CSc1cccc(NC(=O)CCl)c1 | CSc1c[c]cc(NC(=O)CCl)c1 + [H] | 112.9
nitro: CSc1cccc(NC(=O)C[N+](=O)[O-])c1 | CSc1c[c]cc(NC(=O)C[N+](=O)[O-])c1 + [H] | 113.0
cyano: CSc1cccc(NC(=O)CC#N)c1 | CSc1c[c]cc(NC(=O)CC#N)c1 + [H] | 113.0